# Calculated geometry (isolated molecules, Å, at the energy minimum)

25
C8H14BrNO
C 1.5480 -0.0320 0.9758
H 0.0579 1.3010 1.7408
H 0.5371 -1.1538 2.5210
C -0.3921 0.4258 -1.5572
C -1.2421 -0.7897 0.4585
N 0.9880 2.2826 0.1847
C 0.4739 1.0444 0.7612
C 0.9366 -1.3073 1.5189
Br 2.3284 -2.6592 1.7710
H 1.5202 2.0650 -0.6494
H -1.5046 1.2939 0.0052
H -2.0384 -1.1681 -0.1838
H -1.6917 -0.6088 1.4382
H 2.3011 0.3493 1.6671
O 0.7349 0.2518 -1.9740
H 0.3025 -2.0626 -0.3747
C -1.5625 0.5455 -2.4987
H -2.4328 0.0061 -2.1279
H 2.0365 -0.2448 0.0256
H 1.6242 2.7301 0.8315
C -0.1415 -1.8396 0.5976
H -0.5538 -2.7668 0.9934
H -1.2839 0.1876 -3.4849
C -0.7084 0.5496 -0.0772
H -1.8375 1.5998 -2.5627
SMILES: CC(=O)[C@H]1CC[C@@H](Br)C[C@H]1N

25
C8H14BrNO
H 0.8674 2.0925 0.2244
H 3.4659 -0.3499 -0.1610
H 3.6055 0.4735 -1.7292
H -1.3669 2.5093 1.2415
H -0.4179 1.6889 -0.9051
C -2.1008 0.4990 1.0185
C 0.5752 -0.0397 -0.0858
C -0.9675 1.4986 1.1686
C -0.5753 -1.0057 -0.3443
C 0.0483 1.3970 0.0383
C 3.0051 0.3784 -0.8301
H 1.0580 -0.3228 0.8568
N -0.0590 -2.3727 -0.3968
H 2.9679 1.3276 -0.2977
C 1.6234 -0.1081 -1.1807
H -2.7609 0.5317 1.8801
H -2.4295 -1.5826 0.5906
H -1.1091 -1.2480 1.7082
H -0.4702 1.2734 2.1181
H -1.0575 -0.7064 -1.2806
C -1.5918 -0.9112 0.7842
O 1.3638 -0.5393 -2.2847
H 0.4362 -2.5036 -1.2701
H -0.8300 -3.0285 -0.4047
Br -3.2802 1.0485 -0.4584
SMILES: CC(=O)[C@H]1CC[C@@H](Br)C[C@@H]1N

25
C10H14O
C 0.1588 1.6806 0.4077
H -1.7405 1.8482 -1.3385
C -0.0061 -0.8353 0.0563
O -1.7846 2.6086 -0.7528
H 0.5282 1.4794 1.4136
H 0.7845 2.4642 -0.0205
H -0.1676 -2.9146 -0.4157
H 1.7423 -0.3988 2.1572
H 0.6922 -0.3550 -3.7351
H 0.6744 1.5885 -2.2143
C 0.2340 0.4497 -0.4572
C 0.4973 -0.4968 -2.6818
H 1.6415 -2.1297 1.8660
C -0.2211 -1.0811 1.5274
C 1.1018 -1.2736 2.2687
C 0.0154 -1.9246 -0.8143
H 0.2668 -2.6285 -2.8251
H -1.9182 1.4555 0.9613
C -1.2706 2.2105 0.5045
C 0.2611 -1.7667 -2.1730
H -0.7782 -0.2603 1.9779
H 0.9353 -1.4419 3.3319
H -1.2956 3.0996 1.1317
C 0.4835 0.5971 -1.8236
H -0.8347 -1.9750 1.6476
SMILES: CCc1ccccc1CCO

12
C5H5FO
H 2.4022 -1.2146 2.1857
C -0.8565 -0.6255 0.4787
O -0.9331 -0.7125 -1.9143
H -0.2939 1.7647 -1.9087
C 1.4723 -1.0469 1.7021
C 0.4079 -0.8570 1.1718
H -1.4274 -1.5467 0.3897
C 0.1183 1.2207 -1.0623
H -1.4430 0.1109 1.0297
H 1.1788 1.0288 -1.2262
F -0.0199 1.9820 0.0800
C -0.6057 -0.1038 -0.9263
SMILES: C#CCC(=O)CF

12
C3H4FNO3
O 0.7353 0.5462 2.5240
H -1.2715 -1.5577 -0.6959
O 0.8607 -0.2811 -1.9478
N 0.6843 -0.0688 1.4773
H 1.8771 0.8583 0.0425
C 0.8145 0.7135 0.2130
C 0.2190 -0.0523 -0.9550
H 0.3176 1.6647 0.3783
C -1.2280 -0.4814 -0.8493
H -1.7475 -0.2105 -1.7659
O 0.5734 -1.2810 1.3603
F -1.8348 0.1501 0.2185
SMILES: O=C(CF)C[N+](=O)[O-]

17
C5H10N2
H 0.9421 0.4340 -1.1245
C -0.4641 -1.9171 -1.5354
N -0.9703 0.4384 2.9130
N 1.3562 2.0140 0.8940
C -0.7990 -0.7446 -0.6254
H -0.5731 1.8889 0.1537
H 0.0277 -1.5761 -2.4463
C -0.4999 0.7891 1.9156
H 0.2068 -2.6158 -1.0357
H 1.1530 -0.6094 0.2750
H -1.3617 -2.4620 -1.8221
H -1.2975 -1.1080 0.2752
H -1.5053 -0.0783 -1.1267
C 0.4418 0.0449 -0.2370
C 0.1441 1.2417 0.6609
H 1.1622 2.8133 1.4826
H 2.0372 1.4470 1.3834
SMILES: CCC[C@H](N)C#N